Calculated positions (Å) and forces (eV/Å, ±0.009), distorted molecules. Atoms in the order of the SMILES, hydrogens last

**O=C(Cc1ccccc1)/N=C/c1ccco1**

Energy above the relaxed shape: 9.511 eV

atom x y z Fx Fy Fz
O1 2.315 -2.089 -1.105 -4.067 0.733 1.337
C2 1.094 -1.751 -0.898 4.832 -0.570 -5.209
C3 0.152 -1.491 -2.107 3.122 -2.301 -1.958
C4 -0.302 -0.106 -2.180 -3.841 4.877 1.449
C5 -1.570 0.372 -1.575 4.544 -5.221 -1.357
C6 -1.865 1.692 -1.557 2.608 -0.566 -1.805
C7 -1.043 2.551 -2.199 0.306 4.745 -0.815
C8 0.198 2.158 -2.854 -5.975 20.970 -0.088
C9 0.432 1.053 -2.718 8.453 -24.745 -0.649
N10 0.563 -1.492 0.263 -9.925 -10.737 -10.035
C11 0.988 -0.876 1.063 11.769 12.255 15.341
C12 0.675 -0.618 2.524 -8.033 -6.845 -4.099
C13 -0.477 -1.194 3.138 2.186 2.545 2.418
C14 -0.412 -0.661 4.586 4.840 -1.924 -11.445
C15 0.583 0.175 4.447 3.704 1.664 7.772
O16 1.264 0.012 3.399 7.041 4.670 -1.476
H17 -0.575 -2.366 -1.992 0.353 1.657 -0.705
H18 0.917 -1.651 -3.090 -2.232 -0.015 2.602
H19 -2.042 -0.522 -1.182 -1.122 0.796 0.448
H20 -2.739 1.941 -1.190 -4.048 1.795 1.919
H21 -1.332 3.696 -2.210 0.549 -2.443 -0.005
H22 0.904 2.943 -3.231 -1.070 -0.908 0.086
H23 1.398 0.635 -3.288 -1.497 0.797 1.366
H24 2.040 -0.449 0.897 -0.763 0.287 -0.084
H25 -1.277 -1.644 2.674 -1.338 -1.195 -0.834
H26 -1.082 -0.625 5.179 -8.202 -0.166 7.740
H27 1.308 0.551 5.318 -2.192 -0.151 -1.912

**C=CCOC(=O)/C=C\CO**

Energy above the relaxed shape: 7.286 eV

atom x y z Fx Fy Fz
C1 -3.910 -1.423 0.311 -6.963 3.228 2.489
C2 -2.779 -1.599 -0.132 5.226 -3.760 -2.127
C3 -1.879 -0.618 -0.590 3.296 -5.160 0.578
O4 -0.554 -0.891 0.306 -8.394 -3.474 -0.435
C5 0.204 -0.121 -0.175 12.508 3.612 5.681
O6 0.399 0.816 -0.830 -3.606 4.191 -6.555
C7 1.516 -0.053 0.796 -4.833 -8.231 1.589
C8 2.472 0.771 0.897 7.323 1.805 1.067
C9 2.946 2.011 0.025 -0.634 -8.331 -3.275
O10 2.948 1.450 -1.507 12.147 4.732 4.512
H11 -4.622 -2.224 0.490 0.115 0.494 0.377
H12 -4.107 -0.342 0.427 -1.218 -0.713 0.192
H13 -2.503 -2.617 -0.152 1.004 -1.066 -0.662
H14 -1.455 -0.787 -1.544 -0.051 -0.136 -1.122
H15 -2.209 0.282 -0.479 -1.428 5.607 0.922
H16 1.410 -1.128 1.471 1.044 3.184 -1.179
H17 3.378 0.425 1.614 -2.350 0.831 -1.270
H18 3.825 2.327 0.396 3.179 0.927 0.208
H19 2.206 2.560 0.299 -4.587 4.834 0.059
H20 2.147 1.280 -1.565 -11.776 -2.575 -1.049

**COc1ccc(C/C=C/CN)cc1**

Energy above the relaxed shape: 10.588 eV

atom x y z Fx Fy Fz
C1 -0.795 0.791 -4.980 7.179 -4.159 -1.116
O2 -1.094 0.092 -3.845 -2.480 -3.156 -4.106
C3 -0.913 0.461 -2.658 3.183 4.779 5.901
C4 -1.373 -0.209 -1.588 -2.604 -3.222 -8.076
C5 -1.039 0.003 -0.363 -2.589 -3.458 3.158
C6 -0.261 0.898 -0.027 7.652 10.500 3.268
C7 0.115 1.292 1.494 5.969 -0.169 -5.230
C8 1.002 0.262 2.114 -6.735 -2.025 6.671
C9 0.438 -0.634 3.287 1.439 9.275 -9.720
C10 1.104 -1.661 3.691 -1.287 -9.058 8.452
N11 0.405 -3.108 3.751 -1.100 2.418 -3.022
C12 0.351 1.886 -1.128 0.187 -2.286 14.463
C13 0.038 1.658 -2.238 -7.271 -7.116 -12.935
H14 -0.949 1.739 -4.890 -1.480 5.724 0.254
H15 -0.935 0.394 -5.991 -1.389 -0.585 0.923
H16 0.488 0.720 -5.063 -2.857 0.549 0.219
H17 -1.885 -1.087 -1.950 -0.624 -0.416 0.697
H18 -1.423 -0.594 0.379 -0.978 -1.518 1.664
H19 -0.591 1.309 2.111 -6.850 0.442 4.391
H20 0.573 2.310 1.580 -0.178 -0.750 -0.647
H21 1.700 -0.089 1.557 5.193 -2.180 -2.913
H22 -0.490 -0.362 3.411 -4.812 1.099 1.738
H23 1.957 -1.705 3.312 7.176 -0.829 -3.993
H24 1.407 -1.602 4.741 -0.313 0.362 0.565
H25 0.146 -3.235 2.721 0.554 -0.806 2.313
H26 0.723 -3.929 4.286 0.463 1.213 -0.836
H27 1.063 2.552 -0.901 2.294 2.469 1.397
H28 0.292 1.949 -3.142 2.255 2.905 -3.482

**N#CCCc1ccc(Cl)cc1**

Energy above the relaxed shape: 2.934 eV

atom x y z Fx Fy Fz
N1 -2.214 2.294 -1.351 0.013 -0.010 0.047
C2 -1.831 2.062 -0.285 -0.012 0.015 -0.048
C3 -1.300 1.779 1.049 0.012 0.024 -0.008
C4 0.192 1.410 1.000 0.023 0.142 -0.108
C5 0.437 0.120 0.268 -0.180 1.554 0.405
C6 0.417 -1.094 0.951 -0.890 7.329 2.774
C7 0.599 -2.017 0.123 -0.146 -13.718 7.260
C8 0.793 -2.282 -1.092 0.990 1.163 -7.275
Cl9 1.019 -3.776 -1.935 -0.113 0.203 0.641
C10 0.818 -1.088 -1.797 0.193 0.394 -1.492
C11 0.641 0.108 -1.111 -0.001 0.137 -0.093
H12 -1.454 2.661 1.670 0.002 -0.017 -0.005
H13 -1.874 0.960 1.480 -0.025 -0.014 0.019
H14 0.547 1.325 2.027 -0.001 -0.013 0.007
H15 0.743 2.224 0.531 -0.002 0.035 0.009
H16 0.267 -1.104 2.024 0.066 -0.498 -0.226
H17 0.581 -3.239 0.814 0.064 3.113 -1.823
H18 0.973 -1.097 -2.865 0.007 0.185 -0.108
H19 0.651 1.039 -1.662 -0.002 -0.026 0.024